Reaction enthalpies from bond strengths (calculated, isolated molecules, 298.15 K, bond dissociation enthalpies in kcal/mol, machine-learned potential, ±0.5 kcal/mol)

NC(=O)CC=CCO + hydrogen peroxide, OO -> NC(=O)CC=CC(O)O + water, O; broken C-H in NC(=O)CC=CCO 77.3, O-O in hydrogen peroxide, OO 50.1; formed C-O in NC(=O)CC=CC(O)O 79.7, H-O in water, O 118.6; ΔH 127.4 - 198.3 = -70.9 kcal/mol

NC(=O)CC=CCl + hydrogen chloride, Cl -> NC(=O)Cl + CC=CCl; broken C-C in NC(=O)CC=CCl 71.6, Cl-H in hydrogen chloride, Cl 103.0; formed C-Cl in NC(=O)Cl 84.4, C-H in CC=CCl 86.4; ΔH 174.6 - 170.8 = 3.8 kcal/mol